Bond lengths and angles of C#CCCCOOC (calculated, gas phase, atoms numbered as in the SMILES, hydrogens last):

bond   length (Å)
C1#C2  1.206
C2-C3  1.462
C3-C4  1.529
C4-C5  1.517
C5-O6  1.416
O6-O7  1.463
O7-C8  1.410

angle     value (degrees)
C1-C2-C3  178.1
C2-C3-C4  112.4
C3-C4-C5  112.6
C4-C5-O6  113.1
C5-O6-O7  105.1
O6-O7-C8  103.6